**Bonds broken and formed, calculated (gas phase, 298.15 K, bond dissociation enthalpies in kcal/mol, machine-learned potential, ±0.6 kcal/mol)**

CC(C)C=NC(=O)CC(F)(F)F + S → O=C(S)CC(F)(F)F + CC(C)C=N; broken C-N in CC(C)C=NC(=O)CC(F)(F)F 77.5, S-H in S 90.9; formed C-S in O=C(S)CC(F)(F)F 73.3, N-H in CC(C)C=N 89.4; ΔH 168.4 - 162.7 = 5.7 kcal/mol